## Proton affinities (calculated, gas phase, 298.15 K, from a machine-learned potential, ±0.6 kcal/mol)

### COC(=O)c1cncc([N+](=O)[O-])c1

ion formed: atom; proton affinity (kcal/mol)
- COC(=O)c1c[nH+]cc([N+](=O)[O-])c1: N; 208.2
- COC(=[OH+])c1cncc([N+](=O)[O-])c1: O; 187.8
- C[OH+]C(=O)c1cncc([N+](=O)[O-])c1: O; 167.5

### COc1cncc(-c2ccccc2)c1

- COc1c[nH+]cc(-c2ccccc2)c1: N; 229.4
- C[OH+]c1cncc(-c2ccccc2)c1: O; 183.8